## Geometry and vibrations of Cc1ccc(C(=O)C(=O)c2ccco2)cc1, C13H10O3, computed (gas phase, Å, at the energy minimum)

Vibrational wavenumbers, cm⁻¹: 22, 34, 41, 61, 98, 130, 160, 170, 247, 252, 285, 350, 368, 410, 428, 470, 512, 604, 612, 636, 648, 700, 733, 767, 777, 804, 837, 855, 859, 873, 900, 906, 945, 981, 1001, 1011, 1036, 1040, 1064, 1089, 1113, 1135, 1199, 1206, 1243, 1256, 1277, 1330, 1342, 1358, 1418, 1434, 1440, 1497, 1499, 1506, 1549, 1603, 1616, 1657, 1713, 1724, 3040, 3108, 3132, 3178, 3180, 3206, 3221, 3266, 3282, 3290
Zero-point energy: 519 kJ/mol
Entropy at 298.15 K (vibrations below 60 cm^-1 counted as 60): 498.5 J/(mol K)
Rotational constants (GHz): 1.588, 0.247, 0.231

26
Cc1ccc(C(=O)C(=O)c2ccco2)cc1 C13H10O3
C 2.6148 -0.6966 -1.9834
H -5.4142 0.0494 2.2471
C 2.4122 -1.7192 -1.0517
H 2.9659 -2.6438 -1.1493
O -0.2469 2.0923 1.5016
H 3.6828 -1.8968 -3.4095
C -0.8842 1.0579 1.4956
C -4.4707 0.5485 2.1210
C 0.9824 0.6512 -0.8042
H 4.6077 -0.5512 -2.7546
C -2.3125 0.9946 1.7784
C 1.8849 0.4825 -1.8468
O -0.4525 -1.2198 1.9571
H 0.4392 1.5790 -0.7109
H 3.3531 -0.2474 -3.9508
H 1.3454 -2.3559 0.7042
H 2.0257 1.2813 -2.5629
C 0.7895 -0.3747 0.1221
H -2.9693 -1.0797 1.7226
O -2.9463 2.1791 2.0015
C -0.1918 -0.2830 1.2266
H -4.8893 2.7265 2.4013
C -3.2064 -0.0384 1.8410
C 1.5107 -1.5647 -0.0133
C 3.6162 -0.8586 -3.0899
C -4.2466 1.8874 2.2073